Molecules in contact (computed, isolated molecules, best geometry found, against the relaxed molecules far apart, from a machine-learned potential, ±0.1 kcal/mol)

pair: binding energy (kcal/mol)
C[C@@H](CO)CF with c1cnc[nH]1: 7.8
F[C@@H]1CCN=N1 with CO (methanol): 6.1
CC[C@@H](Br)C=O with Cl (hydrogen chloride): 6.0
CCC1CC1 with c1cnc[nH]1: 3.9
NNC(N)=O with CCO (ethanol): 11.3
C=C=CC(F)F with F (hydrogen fluoride): 4.7
[Br-] (bromide) with CCO (ethanol): 14.9
C=C[SiH3] with C1CO1 (ethylene oxide): 2.9
O=NCC[SiH3] with ClC(Cl)Cl (chloroform): 4.3
C#C (acetylene) with c1ccncc1 (pyridine): 4.1
C[C@@H](C#N)CO with c1ccncc1 (pyridine): 10.8
C=C (ethylene) with O=c1cccc[nH]1 (2-pyridone): 4.5